Computed positions (bohr) and forces (hartree/bohr, ±0.00018), a distorted molecule. Atoms in the order of the SMILES, hydrogens last

O=C(O)c1ncccc1Cl

Energy above the relaxed shape: 0.0145 hartree

14
positions, forces
O -1.466 -2.884 4.878 0.0002 0.0003 -0.0003
C -0.645 -0.936 4.066 0.0002 0.0009 0.0005
O 0.000 0.999 5.552 0.0002 0.0001 0.0002
C -0.232 -0.389 1.292 -0.0011 -0.0012 0.0083
N 0.723 1.912 0.837 -0.0002 -0.0007 -0.0007
C 1.168 2.634 -1.525 0.0036 0.0090 0.0004
C 0.671 1.082 -3.583 0.0189 0.0478 0.0085
C -0.271 -1.171 -2.991 -0.0298 -0.0888 -0.0982
C -0.778 -2.067 -0.670 -0.0021 0.0016 0.0466
Cl -1.995 -5.035 -0.211 0.0014 0.0029 -0.0041
H 0.611 2.327 4.434 -0.0002 -0.0003 0.0001
H 1.943 4.508 -1.771 0.0002 0.0008 0.0010
H 1.049 1.726 -5.482 -0.0015 -0.0036 0.0002
H -0.734 -2.579 -4.676 0.0104 0.0312 0.0375

Bond to hydrogen, length, relaxed length, force on H away from its neighbour:
O3–H11 1.840 1.840 -0.0003
C6–H12 2.043 2.043 0.0007
C7–H13 2.041 2.041 -0.0016
C8–H14 2.244 2.041 -0.0499